Calculated positions (Å) and forces (kcal/mol/Å, ±0.2), distorted molecules. Atoms in the order of the SMILES, hydrogens last

C=CCCC[C@@H](Br)c1ccc(C(F)(F)F)cc1

Energy above the relaxed shape: 34.4 kcal/mol

31
positions, forces
C -3.569 0.971 0.358 -0.4 -0.8 0.1
C -2.917 2.096 0.647 0.4 0.3 -0.1
C -2.149 2.915 -0.344 -0.4 -0.1 0.1
C -0.687 3.119 0.061 0.0 -0.2 0.4
C 0.073 1.821 0.313 0.3 0.3 -0.2
C 0.020 0.814 -0.824 -0.8 0.6 -0.5
Br 0.777 1.595 -2.464 0.1 -0.2 0.2
C 0.726 -0.468 -0.501 0.3 -0.3 0.0
C -0.010 -1.643 -0.387 0.7 0.0 -0.1
C 0.609 -2.839 -0.035 -3.2 -0.2 -1.2
C 1.974 -2.856 0.204 -17.9 -15.6 5.5
C 2.674 -4.137 0.542 -7.8 -40.0 13.9
F 1.570 -5.376 1.054 74.0 82.6 -34.7
F 3.349 -4.623 -0.511 -24.8 -6.2 25.8
F 3.569 -3.969 1.524 -27.9 -17.5 -12.3
C 2.725 -1.687 0.090 4.9 -1.0 2.0
C 2.102 -0.501 -0.259 -1.2 -1.4 -0.4
H -4.109 0.418 1.113 0.2 0.4 -0.3
H -3.592 0.582 -0.654 0.0 0.2 0.2
H -2.921 2.458 1.671 -0.1 0.0 0.1
H -2.616 3.898 -0.439 0.1 0.1 0.0
H -2.209 2.449 -1.330 0.0 0.0 -0.1
H -0.648 3.714 0.976 0.0 -0.1 -0.1
H -0.181 3.695 -0.714 0.1 0.1 -0.2
H -0.349 1.310 1.183 -0.2 -0.2 0.3
H 1.116 2.041 0.548 -0.1 0.0 0.1
H -1.010 0.599 -1.095 0.6 -0.1 0.2
H -1.076 -1.625 -0.570 0.4 -0.1 0.1
H 0.031 -3.746 0.053 1.7 -0.6 1.0
H 3.789 -1.710 0.277 0.3 0.5 0.0
H 2.686 0.403 -0.366 0.5 -0.3 0.1

COP(=O)(OC)OCCCl

Energy above the relaxed shape: 23.6 kcal/mol

20
positions, forces
C -0.391 -2.464 -1.586 -0.2 0.1 -0.7
O -1.021 -1.656 -0.582 0.4 0.4 1.0
P -0.104 -0.814 0.376 19.2 -13.0 -1.2
O 0.946 -1.508 1.104 0.4 -0.1 -0.1
O -1.148 -0.116 1.307 23.0 -20.1 -16.1
C -2.164 0.502 0.585 -70.2 79.7 148.0
O 0.445 0.305 -0.611 -0.8 -0.6 0.4
C 1.685 0.946 -0.295 1.0 0.1 0.4
C 1.580 1.853 0.906 0.7 0.6 -0.4
Cl 0.422 3.180 0.626 0.0 -0.2 0.0
H 0.318 -3.147 -1.125 0.3 -0.2 0.4
H -1.183 -3.019 -2.075 -0.1 0.1 0.3
H 0.115 -1.827 -2.308 0.2 0.1 -0.1
H -1.910 1.328 0.019 22.6 22.8 -39.2
H -2.731 1.119 1.580 26.8 -32.5 -64.8
H -2.955 -0.094 0.294 -22.1 -37.0 -28.1
H 2.439 0.186 -0.088 -0.2 0.2 -0.2
H 1.957 1.512 -1.182 -0.3 -0.1 0.2
H 1.246 1.309 1.784 -0.1 0.0 0.4
H 2.549 2.305 1.106 -0.7 -0.3 0.0